Reaction enthalpies from bond strengths, calculated (gas phase, 298.15 K, bond dissociation enthalpies in kJ/mol, from a machine-learned potential, ±3 kJ/mol):

c1ccc(N2CCN(c3ccccc3)CC2)cc1 + hydrogen chloride (Cl) -> Clc1cccc(N2CCN(c3ccccc3)CC2)c1 + hydrogen ([H][H]): ΔH 59 kJ/mol
  broken: C-H in c1ccc(N2CCN(c3ccccc3)CC2)cc1 452, Cl-H in hydrogen chloride (Cl) 431
  formed: C-Cl in Clc1cccc(N2CCN(c3ccccc3)CC2)c1 389, H-H in hydrogen ([H][H]) 435